Heats of reaction, calculated (gas phase, 298.15 K, machine-learned potential, ±3 kJ/mol)

reaction,type,heat of reaction (kJ/mol),ΔG (kJ/mol),log10 K
C=C(C)N1CCN=N1 + BrBr (bromine) ⇌ CC(Br)(CBr)N1CCN=N1,addition of bromine to the C=C bond,-113,-64,11.2
C=C(C)N1CCN=N1 + C (methane) ⇌ C=CN1CCN=N1 + CC (ethane),exchange of groups with methane,27,23,-4.0
C=CC1CN=NN1 + O (water) ⇌ OCCC1CN=NN1,addition of water to the C=C bond,-42,5,-0.9
C=CC1CN=NN1 + [H][H] (hydrogen) ⇌ CCC1CN=NN1,hydrogenation of the C=C bond,-128,-91,16.0
CC#CC1CN=NN1 + ClCl (chlorine) ⇌ CC#CC1(Cl)CN=NN1 + Cl (hydrogen chloride),chlorination of a saturated carbon,-125,-122,21.4
CC#CC1CN=NN1 + C (methane) ⇌ C#CC (propyne) + CC1CN=NN1,exchange of groups with methane,15,15,-2.6
CC#CN1CCN=N1 + ClCl (chlorine) ⇌ ClCC#CN1CCN=N1 + Cl (hydrogen chloride),chlorination of a saturated carbon,-104,-101,17.7
CC#CN1CCN=N1 + ClCl (chlorine) ⇌ CC#CN1N=NCC1Cl + Cl (hydrogen chloride),chlorination of a saturated carbon,-130,-127,22.3
CC(C)(C)N1CCN=N1 + ClCl (chlorine) ⇌ CC(C)(CCl)N1CCN=N1 + Cl (hydrogen chloride),chlorination of a saturated carbon,-117,-114,20.0
CC(C)(C)N1CCN=N1 + ClCl (chlorine) ⇌ CC(C)(C)N1CC(Cl)N=N1 + Cl (hydrogen chloride),chlorination of a saturated carbon,-122,-120,21.1
CC(C)C1CN=NN1 + ClCl (chlorine) ⇌ CC(CCl)C1CN=NN1 + Cl (hydrogen chloride),chlorination of a saturated carbon,-120,-118,20.7
CC(C)C1CN=NN1 + C (methane) ⇌ CC (ethane) + CCC1CN=NN1,exchange of groups with methane,17,13,-2.3
CC1CN=NN1 + ClCl (chlorine) ⇌ ClCC1CN=NN1 + Cl (hydrogen chloride),chlorination of a saturated carbon,-117,-116,20.3
CC1CN=NN1 + ClCl (chlorine) ⇌ CC1(Cl)CN=NN1 + Cl (hydrogen chloride),chlorination of a saturated carbon,-140,-137,24.0
CN(C)N1CCN=N1 + ClCl (chlorine) ⇌ CN(C)N1CC(Cl)N=N1 + Cl (hydrogen chloride),chlorination of a saturated carbon,-118,-116,20.4
CN(C)N1CCN=N1 + ClCl (chlorine) ⇌ CN(CCl)N1CCN=N1 + Cl (hydrogen chloride),chlorination of a saturated carbon,-130,-128,22.4